Calculated bond dissociation enthalpies of C=Cc1cc(-c2ccc(Cl)cc2)[nH]n1 (gas phase, 298.15 K, machine-learned potential, ±0.6 kcal/mol)

bond	radicals formed	bond dissociation enthalpy (kcal/mol)
C-C	C=Cc1c[c][nH]n1 + Clc1cc[c]cc1	125.9
C-C	[CH]=C + Clc1ccc(-c2c[c]n[nH]2)cc1	122.4
C-H	C=Cc1[c]c(-c2ccc(Cl)cc2)[nH]n1 + [H]	120.2
C-H	C=Cc1cc(-c2c[c]c(Cl)cc2)[nH]n1 + [H]	114.6
C-H	C=Cc1cc(-c2[c]cc(Cl)cc2)[nH]n1 + [H]	112.1
C-H	[CH]=Cc1cc(-c2ccc(Cl)cc2)[nH]n1 + [H]	111.5
C-H	C=[C]c1cc(-c2ccc(Cl)cc2)[nH]n1 + [H]	107.6
C-Cl	C=Cc1cc(-c2cc[c]cc2)[nH]n1 + [Cl]	97.0
N-H	C=CC1=N[N]C(c2ccc(Cl)cc2)=C1 + [H]	95.6